# Reaction enthalpies from bond strengths (computed, isolated molecules, 298.15 K, bond dissociation enthalpies in kcal/mol, from a machine-learned potential, ±0.5 kcal/mol)

CC(Br)=NO + N (ammonia) → CN (methylamine) + ON=CBr; broken C-C in CC(Br)=NO 101.0, N-H in N (ammonia) 107.2; formed C-N in CN (methylamine) 84.2, C-H in ON=CBr 106.9; ΔH 208.2 - 191.1 = 17.1 kcal/mol

O=Cc1c[nH]c2cc(C3CC3)ccc12 + Cl (hydrogen chloride) → O=Cc1c[nH]c2cc(C3CC3Cl)ccc12 + [H][H] (hydrogen); broken C-H in O=Cc1c[nH]c2cc(C3CC3)ccc12 108.3, Cl-H in Cl (hydrogen chloride) 103.0; formed C-Cl in O=Cc1c[nH]c2cc(C3CC3Cl)ccc12 90.8, H-H in [H][H] (hydrogen) 104.1; ΔH 211.3 - 194.9 = 16.4 kcal/mol

COC(=O)C1C=CC(Cl)C=C1 + [H][H] (hydrogen) → C (methane) + O=C(O)C1C=CC(Cl)C=C1; broken C-O in COC(=O)C1C=CC(Cl)C=C1 88.3, H-H in [H][H] (hydrogen) 104.1; formed C-H in C (methane) 104.7, O-H in O=C(O)C1C=CC(Cl)C=C1 110.0; ΔH 192.4 - 214.7 = -22.3 kcal/mol

C#Cc1ccc(OC(C)=O)o1 + OO (hydrogen peroxide) → CC(=O)Oc1ccc(O)o1 + C#CO (hydroxyacetylene); broken C-C in C#Cc1ccc(OC(C)=O)o1 147.6, O-O in OO (hydrogen peroxide) 50.1; formed C-O in CC(=O)Oc1ccc(O)o1 117.7, C-O in C#CO (hydroxyacetylene) 122.4; ΔH 197.7 - 240.1 = -42.4 kcal/mol